**Bond strengths of CCC1CCC(C(C)=O)C(N(C)C)C1, computed (gas phase, 298.15 K, machine-learned potential, ±0.03 eV)**

bond  radicals formed                       bond dissociation enthalpy (eV)
C-H   [CH2]CC1CCC(C(C)=O)C(N(C)C)C1 + [H]   4.375
C-H   CCC1C[CH]C(C(C)=O)C(N(C)C)C1 + [H]    4.312
C-H   CCC1[CH]CC(C(C)=O)C(N(C)C)C1 + [H]    4.297
C-H   CCC1[CH]C(N(C)C)C(C(C)=O)CC1 + [H]    4.291
C-H   C[CH]C1CCC(C(C)=O)C(N(C)C)C1 + [H]    4.277
C-H   CC[C]1CCC(C(C)=O)C(N(C)C)C1 + [H]     4.228
C-H   [CH2]C(=O)C1CCC(CC)CC1N(C)C + [H]     4.176
C-H   CCC1CCC(C(C)=O)[C](N(C)C)C1 + [H]     4.081
C-H   [CH2]N(C)C1CC(CC)CCC1C(C)=O + [H]     3.944
C-H   CCC1CC[C](C(C)=O)C(N(C)C)C1 + [H]     3.890
C-C   [CH3] + [CH2]C1CCC(C(C)=O)C(N(C)C)C1  3.885
C-C   [CH2]C + CC(=O)C1CC[CH]CC1N(C)C       3.815
C-C   CCC1CCC([C]=O)C(N(C)C)C1 + [CH3]      3.670
C-C   CCC1CC[CH]C(N(C)C)C1 + C[C]=O         3.618
C-N   CCC1C[CH]C(C(C)=O)CC1 + C[N]C         3.434
C-N   CCC1CCC(C(C)=O)C([N]C)C1 + [CH3]      3.313